## Computed geometry (isolated molecules, Å, at the energy minimum)

24
C10H13N
H 0.730 -1.911 -1.806
C 0.327 0.172 -1.730
H 0.546 0.409 -2.766
H -3.477 0.580 4.095
C 0.976 -1.054 -1.167
C -0.453 0.992 -1.025
H -2.788 -0.058 -0.027
H 2.798 0.077 0.543
C -2.822 0.699 1.928
H -0.865 1.876 -1.499
H 2.829 -0.788 -2.245
C -2.374 0.777 0.539
H 2.682 1.056 -0.739
N 3.073 0.176 -0.426
H 0.869 -2.258 0.680
H -2.760 1.695 0.091
H 2.958 -1.849 -0.855
C -3.163 0.636 3.082
C 2.516 -0.916 -1.208
C -0.269 -0.525 0.938
H -0.549 -0.792 1.950
C -0.836 0.757 0.406
C 0.512 -1.339 0.227
H -0.462 1.588 1.015
SMILES: C#CC[C@H]1C=C[C@H](CN)C=C1